Bond lengths and angles (computed, isolated molecules, atoms numbered as in the SMILES, hydrogens last):

CC[C@@H]1CSC[C@H]1C(F)F

bond: length (Å)
C1-C2: 1.522
C2-C3: 1.528
C3-C4: 1.531
C4-S5: 1.826
S5-C6: 1.824
C6-C7: 1.527
C7-C8: 1.510
C8-F9: 1.361
C8-F10: 1.362
C7-C3: 1.532
C1-H11: 1.089
C1-H12: 1.090
C1-H13: 1.089
C2-H14: 1.092
C2-H15: 1.093
C3-H16: 1.092
C4-H17: 1.087
C4-H18: 1.089
C6-H19: 1.087
C6-H20: 1.087
C7-H21: 1.092
C8-H22: 1.090

angle: value (degrees)
C1-C2-C3: 113.1
C2-C3-C4: 112.0
C2-C3-C7: 111.0
C4-C3-C7: 105.7
C3-C4-S5: 106.7
C4-S5-C6: 94.2
S5-C6-C7: 106.1
C6-C7-C8: 110.0
C6-C7-C3: 106.6
C8-C7-C3: 112.0
C7-C8-F9: 110.3
C7-C8-F10: 109.7
F9-C8-F10: 106.7

CC[C@@H]1CSC[C@H]1C[C@H](c1cn[nH]c1)S(N)(=O)=O

bond: length (Å)
C1-C2: 1.525
C2-C3: 1.531
C3-C4: 1.525
C4-S5: 1.822
S5-C6: 1.821
C6-C7: 1.525
C7-C8: 1.523
C8-C9: 1.532
C9-C10: 1.492
C10:C11: 1.411
C11:N12: 1.329
N12:N13: 1.342
N13:C14: 1.349
C9-S15: 1.797
S15-N16: 1.633
S15=O17: 1.428
S15=O18: 1.427
C7-C3: 1.530
C14:C10: 1.382
C1-H19: 1.090
C1-H20: 1.090
C1-H21: 1.089
C2-H22: 1.092
C2-H23: 1.092
C3-H24: 1.096
C4-H25: 1.088
C4-H26: 1.089
C6-H27: 1.089
C6-H28: 1.091
C7-H29: 1.094
C8-H30: 1.092
C8-H31: 1.092
C9-H32: 1.092
C11-H33: 1.078
N13-H34: 1.003
C14-H35: 1.076
N16-H36: 1.010
N16-H37: 1.009

angle: value (degrees)
C1-C2-C3: 114.9
C2-C3-C4: 113.1
C2-C3-C7: 115.0
C4-C3-C7: 105.7
C3-C4-S5: 106.5
C4-S5-C6: 93.9
S5-C6-C7: 106.4
C6-C7-C8: 112.8
C6-C7-C3: 105.6
C8-C7-C3: 112.5
C7-C8-C9: 112.5
C8-C9-C10: 113.6
C8-C9-S15: 108.1
C10-C9-S15: 110.6

CC[C@@H]1CSCC[C@@H]1C#N

bond: length (Å)
C1-C2: 1.523
C2-C3: 1.529
C3-C4: 1.524
C4-S5: 1.805
S5-C6: 1.805
C6-C7: 1.520
C7-C8: 1.536
C8-C9: 1.469
C9#N10: 1.157
C8-C3: 1.541
C1-H11: 1.088
C1-H12: 1.091
C1-H13: 1.089
C2-H14: 1.092
C2-H15: 1.093
C3-H16: 1.094
C4-H17: 1.093
C4-H18: 1.090
C6-H19: 1.091
C6-H20: 1.089
C7-H21: 1.091
C7-H22: 1.091
C8-H23: 1.091

angle: value (degrees)
C1-C2-C3: 114.2
C2-C3-C4: 110.0
C2-C3-C8: 112.4
C4-C3-C8: 111.2
C3-C4-S5: 113.5
C4-S5-C6: 97.3
S5-C6-C7: 112.0
C6-C7-C8: 112.9
C7-C8-C9: 110.0
C7-C8-C3: 113.2
C9-C8-C3: 110.2
C8-C9-N10: 178.5

CC[C@@H]1CSCC[C@H]1C#N

bond: length (Å)
C1-C2: 1.523
C2-C3: 1.530
C3-C4: 1.525
C4-S5: 1.803
S5-C6: 1.802
C6-C7: 1.518
C7-C8: 1.535
C8-C9: 1.467
C9#N10: 1.157
C8-C3: 1.541
C1-H11: 1.089
C1-H12: 1.090
C1-H13: 1.088
C2-H14: 1.091
C2-H15: 1.094
C3-H16: 1.094
C4-H17: 1.088
C4-H18: 1.094
C6-H19: 1.088
C6-H20: 1.092
C7-H21: 1.091
C7-H22: 1.091
C8-H23: 1.096

angle: value (degrees)
C1-C2-C3: 113.9
C2-C3-C4: 110.9
C2-C3-C8: 110.7
C4-C3-C8: 109.8
C3-C4-S5: 114.1
C4-S5-C6: 97.2
S5-C6-C7: 112.0
C6-C7-C8: 112.0
C7-C8-C9: 108.7
C7-C8-C3: 114.1
C9-C8-C3: 110.6
C8-C9-N10: 178.7

CC[C@@H]1CSCC[C@@H]1C(=O)CN1CCC[C@@H]2CCCC[C@@H]2NC1

bond: length (Å)
C1-C2: 1.524
C2-C3: 1.531
C3-C4: 1.526
C4-S5: 1.806
S5-C6: 1.806
C6-C7: 1.520
C7-C8: 1.538
C8-C9: 1.520
C9=O10: 1.215
C9-C11: 1.521
C11-N12: 1.452
N12-C13: 1.465
C13-C14: 1.542
C14-C15: 1.533
C15-C16: 1.531
C16-C17: 1.536
C17-C18: 1.526
C18-C19: 1.525
C19-C20: 1.525
C20-C21: 1.523
C21-N22: 1.461
N22-C23: 1.460
C8-C3: 1.541
C23-N12: 1.449
C21-C16: 1.534
C1-H24: 1.089
C1-H25: 1.091
C1-H26: 1.090
C2-H27: 1.094
C2-H28: 1.093
C3-H29: 1.096
C4-H30: 1.091
C4-H31: 1.088
C6-H32: 1.089
C6-H33: 1.089
C7-H34: 1.092
C7-H35: 1.092
C8-H36: 1.091
C11-H37: 1.094
C11-H38: 1.094
C13-H39: 1.093
C13-H40: 1.092
C14-H41: 1.087
C14-H42: 1.092
C15-H43: 1.095
C15-H44: 1.091
C16-H45: 1.093
C17-H46: 1.092
C17-H47: 1.094
C18-H48: 1.091
C18-H49: 1.092
C19-H50: 1.091
C19-H51: 1.094
C20-H52: 1.093
C20-H53: 1.093
C21-H54: 1.104
N22-H55: 1.010
C23-H56: 1.092
C23-H57: 1.091

angle: value (degrees)
C1-C2-C3: 114.1
C2-C3-C4: 109.7
C2-C3-C8: 112.4
C4-C3-C8: 113.5
C3-C4-S5: 113.4
C4-S5-C6: 97.7
S5-C6-C7: 111.6
C6-C7-C8: 114.0
C7-C8-C9: 110.5
C7-C8-C3: 112.2
C9-C8-C3: 112.6
C8-C9-O10: 122.8
C8-C9-C11: 116.7
O10-C9-C11: 120.5

CC[C@@H]1CSCC[C@@H]1C(=O)CN1CCC[C@H]2CCCC[C@@H]2NC1

bond: length (Å)
C1-C2: 1.523
C2-C3: 1.529
C3-C4: 1.531
C4-S5: 1.808
S5-C6: 1.806
C6-C7: 1.524
C7-C8: 1.533
C8-C9: 1.522
C9=O10: 1.212
C9-C11: 1.524
C11-N12: 1.450
N12-C13: 1.456
C13-C14: 1.527
C14-C15: 1.538
C15-C16: 1.539
C16-C17: 1.533
C17-C18: 1.523
C18-C19: 1.522
C19-C20: 1.521
C20-C21: 1.526
C21-N22: 1.460
N22-C23: 1.455
C8-C3: 1.534
C23-N12: 1.465
C21-C16: 1.531
C1-H24: 1.089
C1-H25: 1.090
C1-H26: 1.091
C2-H27: 1.091
C2-H28: 1.090
C3-H29: 1.095
C4-H30: 1.089
C4-H31: 1.093
C6-H32: 1.089
C6-H33: 1.093
C7-H34: 1.091
C7-H35: 1.091
C8-H36: 1.099
C11-H37: 1.092
C11-H38: 1.097
C13-H39: 1.091
C13-H40: 1.102
C14-H41: 1.092
C14-H42: 1.092
C15-H43: 1.092
C15-H44: 1.090
C16-H45: 1.096
C17-H46: 1.092
C17-H47: 1.096
C18-H48: 1.091
C18-H49: 1.094
C19-H50: 1.091
C19-H51: 1.095
C20-H52: 1.094
C20-H53: 1.095
C21-H54: 1.101
N22-H55: 1.012
C23-H56: 1.092
C23-H57: 1.090

angle: value (degrees)
C1-C2-C3: 112.8
C2-C3-C4: 112.9
C2-C3-C8: 113.4
C4-C3-C8: 108.9
C3-C4-S5: 113.5
C4-S5-C6: 97.5
S5-C6-C7: 113.6
C6-C7-C8: 111.1
C7-C8-C9: 113.4
C7-C8-C3: 113.4
C9-C8-C3: 112.4
C8-C9-O10: 122.3
C8-C9-C11: 117.5
O10-C9-C11: 120.1